## Bond lengths and angles (computed, isolated molecules, atoms numbered as in the SMILES, hydrogens last)

### c1ncc(NC[C@@H]2CCSC[C@@H]3CCCCC[C@@H]3C2)o1

bond: length (Å)
C1:N2: 1.282
N2:C3: 1.398
C3:C4: 1.357
C4-N5: 1.373
N5-C6: 1.456
C6-C7: 1.531
C7-C8: 1.527
C8-C9: 1.526
C9-S10: 1.815
S10-C11: 1.814
C11-C12: 1.527
C12-C13: 1.552
C13-C14: 1.526
C14-C15: 1.550
C15-C16: 1.528
C16-C17: 1.529
C17-C18: 1.528
C18-C19: 1.536
C4:O20: 1.361
O20:C1: 1.366
C19-C7: 1.539
C18-C12: 1.535
C1-H21: 1.074
C3-H22: 1.074
N5-H23: 1.007
C6-H24: 1.091
C6-H25: 1.096
C7-H26: 1.094
C8-H27: 1.093
C8-H28: 1.095
C9-H29: 1.091
C9-H30: 1.090
C11-H31: 1.092
C11-H32: 1.092
C12-H33: 1.092
C13-H34: 1.092
C13-H35: 1.092
C14-H36: 1.091
C14-H37: 1.091
C15-H38: 1.093
C15-H39: 1.091
C16-H40: 1.091
C16-H41: 1.091
C17-H42: 1.094
C17-H43: 1.094
C18-H44: 1.096
C19-H45: 1.089
C19-H46: 1.095

angle: value (degrees)
N2-C1-O20: 114.6
C1-N2-C3: 104.5
N2-C3-C4: 108.4
C3-C4-N5: 135.3
C3-C4-O20: 108.4
N5-C4-O20: 116.2
C4-N5-C6: 116.3
N5-C6-C7: 112.8
C6-C7-C8: 109.5
C6-C7-C19: 109.2
C8-C7-C19: 113.7
C7-C8-C9: 117.1
C8-C9-S10: 115.6
C9-S10-C11: 102.8

### c1ncc(NC[C@@H]2CCSC[C@H]3CCCCC[C@H]3C2)o1

bond: length (Å)
C1:N2: 1.282
N2:C3: 1.398
C3:C4: 1.356
C4-N5: 1.376
N5-C6: 1.455
C6-C7: 1.524
C7-C8: 1.542
C8-C9: 1.526
C9-S10: 1.808
S10-C11: 1.810
C11-C12: 1.539
C12-C13: 1.536
C13-C14: 1.533
C14-C15: 1.530
C15-C16: 1.529
C16-C17: 1.530
C17-C18: 1.534
C18-C19: 1.531
C4:O20: 1.361
O20:C1: 1.365
C19-C7: 1.530
C18-C12: 1.540
C1-H21: 1.074
C3-H22: 1.073
N5-H23: 1.010
C6-H24: 1.092
C6-H25: 1.099
C7-H26: 1.091
C8-H27: 1.095
C8-H28: 1.092
C9-H29: 1.091
C9-H30: 1.092
C11-H31: 1.089
C11-H32: 1.091
C12-H33: 1.096
C13-H34: 1.092
C13-H35: 1.093
C14-H36: 1.092
C14-H37: 1.092
C15-H38: 1.091
C15-H39: 1.093
C16-H40: 1.094
C16-H41: 1.091
C17-H42: 1.094
C17-H43: 1.093
C18-H44: 1.093
C19-H45: 1.096
C19-H46: 1.093

angle: value (degrees)
N2-C1-O20: 114.6
C1-N2-C3: 104.5
N2-C3-C4: 108.4
C3-C4-N5: 135.0
C3-C4-O20: 108.5
N5-C4-O20: 116.4
C4-N5-C6: 115.3
N5-C6-C7: 111.2
C6-C7-C8: 111.0
C6-C7-C19: 108.1
C8-C7-C19: 112.8
C7-C8-C9: 115.3
C8-C9-S10: 117.8
C9-S10-C11: 101.9

### O=C(Cc1cccs1)/N=C/O

bond: length (Å)
O1=C2: 1.208
C2-C3: 1.513
C3-C4: 1.500
C4:C5: 1.368
C5:C6: 1.422
C6:C7: 1.365
C7:S8: 1.712
C2-N9: 1.413
N9=C10: 1.270
C10-O11: 1.328
S8:C4: 1.720
C3-H12: 1.087
C3-H13: 1.090
C5-H14: 1.080
C6-H15: 1.079
C7-H16: 1.077
C10-H17: 1.086
O11-H18: 0.966

angle: value (degrees)
O1-C2-C3: 123.1
O1-C2-N9: 123.8
C3-C2-N9: 113.0
C2-C3-C4: 111.4
C3-C4-C5: 126.9
C3-C4-S8: 122.2
C5-C4-S8: 110.8
C4-C5-C6: 113.0
C5-C6-C7: 112.3
C6-C7-S8: 111.6
C7-S8-C4: 92.3
C2-N9-C10: 115.3
N9-C10-O11: 122.1

### O=C(Cc1cccs1)/N=C\O

bond: length (Å)
O1=C2: 1.230
C2-C3: 1.508
C3-C4: 1.500
C4:C5: 1.368
C5:C6: 1.421
C6:C7: 1.365
C7:S8: 1.712
C2-N9: 1.391
N9=C10: 1.292
C10-O11: 1.311
S8:C4: 1.720
C3-H12: 1.087
C3-H13: 1.090
C5-H14: 1.080
C6-H15: 1.079
C7-H16: 1.077
C10-H17: 1.084
O11-H18: 0.994

angle: value (degrees)
O1-C2-C3: 121.1
O1-C2-N9: 125.1
C3-C2-N9: 113.8
C2-C3-C4: 111.4
C3-C4-C5: 126.5
C3-C4-S8: 122.6
C5-C4-S8: 110.9
C4-C5-C6: 113.0
C5-C6-C7: 112.2
C6-C7-S8: 111.8
C7-S8-C4: 92.1
C2-N9-C10: 117.1
N9-C10-O11: 127.9

### C/N=C(\Cc1ccc(OC)cc1)C1CC1

bond: length (Å)
C1-N2: 1.455
N2=C3: 1.274
C3-C4: 1.512
C4-C5: 1.512
C5:C6: 1.397
C6:C7: 1.384
C7:C8: 1.395
C8-O9: 1.360
O9-C10: 1.414
C8:C11: 1.392
C11:C12: 1.394
C3-C13: 1.487
C13-C14: 1.511
C14-C15: 1.491
C12:C5: 1.390
C15-C13: 1.508
C1-H16: 1.092
C1-H17: 1.093
C1-H18: 1.087
C4-H19: 1.092
C4-H20: 1.089
C6-H21: 1.083
C7-H22: 1.081
C10-H23: 1.091
C10-H24: 1.091
C10-H25: 1.085
C11-H26: 1.079
C12-H27: 1.083
C13-H28: 1.081
C14-H29: 1.079
C14-H30: 1.079
C15-H31: 1.079
C15-H32: 1.079

angle: value (degrees)
C1-N2-C3: 119.7
N2-C3-C4: 126.5
N2-C3-C13: 118.8
C4-C3-C13: 114.6
C3-C4-C5: 111.7
C4-C5-C6: 121.1
C4-C5-C12: 120.9
C6-C5-C12: 118.0
C5-C6-C7: 121.3
C6-C7-C8: 120.0
C7-C8-O9: 115.8
C7-C8-C11: 119.7
O9-C8-C11: 124.5
C8-O9-C10: 116.8

### OCc1ncccc1F

bond: length (Å)
O1-C2: 1.402
C2-C3: 1.508
C3:N4: 1.329
N4:C5: 1.338
C5:C6: 1.385
C6:C7: 1.393
C7:C8: 1.375
C8-F9: 1.341
C8:C3: 1.391
O1-H10: 0.967
C2-H11: 1.093
C2-H12: 1.094
C5-H13: 1.081
C6-H14: 1.079
C7-H15: 1.080

angle: value (degrees)
O1-C2-C3: 111.5
C2-C3-N4: 117.3
C2-C3-C8: 122.0
N4-C3-C8: 120.7
C3-N4-C5: 119.0
N4-C5-C6: 123.0
C5-C6-C7: 118.7
C6-C7-C8: 117.2
C7-C8-F9: 120.1
C7-C8-C3: 121.4
F9-C8-C3: 118.5